# Computed conformers (gas phase, atoms numbered as in the SMILES, hydrogens last, from a machine-learned potential, ±0.4 kJ/mol)

## C=C[C@@H](C[C@@H](C=C)C(=C)C)C(F)(F)F

| conformer | shape | relative energy (kJ/mol) |
| --- | --- | --- |
| 1 | C1-C2-C3-C4 116°; C2-C3-C4-C5 -63°; C3-C4-C5-C6 176°; C4-C5-C6-C7 -121°; C4-C5-C8-C9 -28° | 0.0 |
| 2 | C1-C2-C3-C4 -13°; C2-C3-C4-C5 -72°; C3-C4-C5-C6 178°; C4-C5-C6-C7 -121°; C4-C5-C8-C9 120° | 4.3 |
| 3 | C1-C2-C3-C4 118°; C2-C3-C4-C5 -61°; C3-C4-C5-C6 175°; C4-C5-C6-C7 2°; C4-C5-C8-C9 -32° | 5.7 |
| 4 | C1-C2-C3-C4 -11°; C2-C3-C4-C5 -72°; C3-C4-C5-C6 168°; C4-C5-C6-C7 111°; C4-C5-C8-C9 -24° | 7.6 |
| 5 | C1-C2-C3-C4 -8°; C2-C3-C4-C5 -167°; C3-C4-C5-C6 60°; C4-C5-C6-C7 -119°; C4-C5-C8-C9 -15° | 8.9 |

## O=[N+]([O-])c1ccc(/N=C/C2CCCCC2)nc1

| conformer | shape | relative energy (kJ/mol) |
| --- | --- | --- |
| 1 | O1-N2-C4-C5 0°; C6-C7-N8-C9 147°; N8-C9-C10-C11 3°; C9 on C10 equatorial | 0.0 |
| 2 | O1-N2-C4-C5 1°; C6-C7-N8-C9 -150°; N8-C9-C10-C11 -121°; C9 on C10 equatorial | 0.0 |
| 3 | O1-N2-C4-C5 2°; C6-C7-N8-C9 -145°; N8-C9-C10-C11 7°; C9 on C10 equatorial | 0.2 |
| 4 | O1-N2-C4-C5 179°; C6-C7-N8-C9 142°; N8-C9-C10-C11 -138°; C9 on C10 axial | 2.9 |

## CS[C@H]1NCC[C@H]2SC[C@H](Br)[C@H](C(C)C)[C@@H]21

| conformer | shape | relative energy (kJ/mol) |
| --- | --- | --- |
| 1 | C1-S2-C3-N4 61°; C10-C12-C13-C14 99°; S2 on C3 equatorial; S8 on C7 equatorial; C12 on C16 equatorial; C6 on C7 equatorial; Br11 on C10 equatorial; C13 on C12 axial; C3 on C16 equatorial | 0.0 |
| 2 | C1-S2-C3-N4 66°; C10-C12-C13-C14 -93°; S2 on C3 equatorial; S8 on C7 equatorial; C12 on C16 equatorial; C6 on C7 equatorial; Br11 on C10 equatorial; C13 on C12 axial; C3 on C16 equatorial | 0.0 |
| 3 | C1-S2-C3-N4 63°; C10-C12-C13-C14 -177°; S2 on C3 equatorial; S8 on C7 equatorial; C12 on C16 equatorial; C6 on C7 equatorial; Br11 on C10 equatorial; C13 on C12 axial; C3 on C16 equatorial | 9.2 |
| 4 | C1-S2-C3-N4 -75°; C10-C12-C13-C14 98°; S2 on C3 equatorial; S8 on C7 equatorial; C12 on C16 equatorial; C6 on C7 equatorial; Br11 on C10 equatorial; C13 on C12 axial; C3 on C16 equatorial | 11.8 |
| 5 | C1-S2-C3-N4 64°; C10-C12-C13-C14 -51°; S2 on C3 equatorial; S8 on C7 equatorial; C12 on C16 equatorial; C6 on C7 equatorial; Br11 on C10 equatorial; C13 on C12 axial; C3 on C16 equatorial | 13.6 |

## CS[C@H]1NCC[C@H]2SC[C@H](Br)[C@@H](C(C)C)[C@H]21

| conformer | shape | relative energy (kJ/mol) |
| --- | --- | --- |
| 1 | C1-S2-C3-N4 168°; C10-C12-C13-C14 -86°; S2 on C3 equatorial; S8 on C7 equatorial; C12 on C16 axial; C6 on C7 axial; Br11 on C10 axial; C13 on C12 axial; C3 on C16 equatorial | 0.0 |
| 2 | C1-S2-C3-N4 81°; C10-C12-C13-C14 -83°; S2 on C3 equatorial; S8 on C7 equatorial; C12 on C16 axial; C6 on C7 axial; Br11 on C10 axial; C13 on C12 axial; C3 on C16 equatorial | 4.0 |
| 3 | C1-S2-C3-N4 77°; C10-C12-C13-C14 -87° | 5.9 |
| 4 | C1-S2-C3-N4 161°; C10-C12-C13-C14 -161° | 6.6 |

## CS[C@H]1NCC[C@H]2SC[C@H](Br)[C@@H](C(C)C)[C@@H]21

| conformer | shape | relative energy (kJ/mol) |
| --- | --- | --- |
| 1 | C1-S2-C3-N4 65°; C10-C12-C13-C14 -168° | 0.0 |
| 2 | C1-S2-C3-N4 57°; C10-C12-C13-C14 -95° | 2.2 |
| 3 | C1-S2-C3-N4 -45°; C10-C12-C13-C14 -49° | 5.5 |
| 4 | C1-S2-C3-N4 59°; C10-C12-C13-C14 76° | 5.6 |
| 5 | C1-S2-C3-N4 81°; C10-C12-C13-C14 -47° | 6.8 |

## CS[C@H]1NCC[C@H]2SC[C@@H](Br)[C@@H](C(C)C)[C@H]21

| conformer | shape | relative energy (kJ/mol) |
| --- | --- | --- |
| 1 | C1-S2-C3-N4 168°; C10-C12-C13-C14 27°; S2 on C3 equatorial; S8 on C7 equatorial; C12 on C16 axial; C6 on C7 axial; Br11 on C10 equatorial; C13 on C12 axial; C3 on C16 equatorial | 0.0 |
| 2 | C1-S2-C3-N4 82°; C10-C12-C13-C14 27°; S2 on C3 equatorial; S8 on C7 equatorial; C12 on C16 axial; C6 on C7 axial; Br11 on C10 equatorial; C13 on C12 axial; C3 on C16 equatorial | 1.3 |
| 3 | C1-S2-C3-N4 -15°; C10-C12-C13-C14 28°; S2 on C3 equatorial; S8 on C7 equatorial; C12 on C16 axial; C6 on C7 axial; Br11 on C10 equatorial; C13 on C12 axial; C3 on C16 equatorial | 13.2 |
| 4 | C1-S2-C3-N4 95°; C10-C12-C13-C14 -21°; S2 on C3 equatorial; S8 on C7 equatorial; C12 on C16 axial; C6 on C7 axial; Br11 on C10 equatorial; C13 on C12 axial; C3 on C16 equatorial | 16.2 |
| 5 | C1-S2-C3-N4 90°; C10-C12-C13-C14 -145°; S2 on C3 equatorial; S8 on C7 equatorial; C12 on C16 axial; C6 on C7 axial; Br11 on C10 equatorial; C13 on C12 axial; C3 on C16 equatorial | 16.9 |